Computed forces (±0.009 eV/Å), one bond to hydrogen stretched or pressed. Atoms in the order of the SMILES, hydrogens last

| molecule | bond | relaxed length (Å) | length (Å) | force on H, away from its neighbour (eV/Å) | energy above the relaxed shape (eV) |
| --- | --- | --- | --- | --- | --- |
| OCCCO/C=C/C1CC1 | C6–H18 | 1.08 | 1.00 | 3.89 | 0.15 |
| CC#CC=C=O | C1–H9 | 1.09 | 1.42 | -4.48 | 0.99 |
| O=C(O)CCC(=O)OO[N+](=O)[O-] | O3–H13 | 0.97 | 1.25 | -5.70 | 1.14 |